Conformers, calculated (isolated molecules, atoms numbered as in the SMILES, hydrogens last, ±0.1 kcal/mol)

**COC(=O)N(N)c1cncc(S(N)(=O)=O)c1S(C)(=O)=O**

conformer,shape,energy above the lowest (kcal/mol)
1,C1-O2-C3-O4 -2°; O2-C3-N5-N6 -15°; C3-N5-N6-H24 60°; C3-N5-C7-C8 -119°; C10-C11-S12-N13 -104°; hydrogen bond N6-H···O20 2.29 Å; hydrogen bond N13-H···O19 2.02 Å,0.00
2,C1-O2-C3-O4 1°; O2-C3-N5-N6 169°; C3-N5-N6-H24 -38°; C3-N5-C7-C8 -78°; C10-C11-S12-N13 103°; hydrogen bond N13-H···O19 2.02 Å,0.29
3,C1-O2-C3-O4 -2°; O2-C3-N5-N6 172°; C3-N5-N6-H24 -64°; C3-N5-C7-C8 -112°; C10-C11-S12-N13 -105°; hydrogen bond N6-H···O20 2.24 Å; hydrogen bond N13-H···O19 2.03 Å,1.71
4,C1-O2-C3-O4 -2°; O2-C3-N5-N6 -167°; C3-N5-N6-H24 -79°; C3-N5-C7-C8 88°; C10-C11-S12-N13 136°; hydrogen bond N13-H···O20 2.13 Å,5.48

**N#C[C@](N)(CCc1ccccc1)c1ccco1**

conformer,shape,energy above the lowest (kcal/mol)
1,C2-C3-N4-H18 54°; C2-C3-C5-C6 45°; C3-C5-C6-C7 61°; C5-C6-C7-C8 -108°; C2-C3-C13-C14 -136°,0.00
2,C2-C3-N4-H18 59°; C2-C3-C5-C6 -60°; C3-C5-C6-C7 -179°; C5-C6-C7-C8 -96°; C2-C3-C13-C14 -9°,0.08
3,C2-C3-N4-H18 63°; C2-C3-C5-C6 -43°; C3-C5-C6-C7 -58°; C5-C6-C7-C8 -62°; C2-C3-C13-C14 -6°,0.15
4,C2-C3-N4-H18 -179°; C2-C3-C5-C6 -62°; C3-C5-C6-C7 180°; C5-C6-C7-C8 -88°; C2-C3-C13-C14 -3°,0.33
5,C2-C3-N4-H18 -177°; C2-C3-C5-C6 -45°; C3-C5-C6-C7 -58°; C5-C6-C7-C8 -61°; C2-C3-C13-C14 -5°,0.47